Reaction thermochemistry, computed (isolated molecules, 298.15 K, ±0.8 kcal/mol)

reaction	type	reaction enthalpy (kcal/mol)	Gibbs energy of reaction (kcal/mol)	log10 K
CCc1ccc(CO)c([N+](=O)[O-])c1 + O (water) → CCc1ccc(CO)cc1 + O[N+](=O)[O-] (nitric acid)	reverse of the nitration of the aromatic ring with nitric acid	30.3	28.0	-20.5